**Electron affinities of radicals, computed (gas phase, 298.15 K, ±0.5 kcal/mol)**

radical: anion | electron affinity (kcal/mol)
C=C([CH]C(=O)O)C1CC1: C=C([CH-]C(=O)O)C1CC1 | 42.9
C=C(CC([O])=O)C1CC1: C=C(CC(=O)[O-])C1CC1 | 80.4
C=C(CC[O])C1CC1: C=C(CC[O-])C1CC1 | 47.3